Enthalpies of isomers of C9H10F2N4OS2 (computed, isolated molecules, 298.15 K, ±1.2 kJ/mol)

| isomer | enthalpy above the lowest of these (kJ/mol) |
| --- | --- |
| O=C(NC(F)(F)c1nnc[nH]1)C1S[C@H]2CC[C@@H]2S1 | 67.5 |
| O=C(NC(F)(F)c1nnc[nH]1)[C@H]1S[C@@H]2CC[C@@H]2S1 | 4.5 |
| O=C(NC(F)(F)c1nnc[nH]1)[C@@H]1S[C@@H]2CC[C@@H]2S1 | 0.0 |